Geometry of C[S@](=O)[C@@H]1CC[C@H](CCO)C1, C8H16O2S (calculated, isolated molecules, Å, at the energy minimum):

27
C[S@](=O)[C@@H]1CC[C@H](CCO)C1
C 1.3967 3.5240 -0.2660
S 0.5012 2.7411 1.0801
O 1.4831 1.8811 1.7905
C -0.5344 1.6434 0.0693
C -1.4559 0.8388 1.0113
C -0.8453 -0.5600 1.0432
C -0.3439 -0.7532 -0.3869
C 0.6193 -1.9132 -0.5788
C 0.0124 -3.2614 -0.2594
O -1.0949 -3.4636 -1.1316
C 0.2976 0.6040 -0.7005
H 1.9149 2.7624 -0.8445
H 0.7003 4.0862 -0.8864
H 2.1169 4.1974 0.1914
H -1.1031 2.3116 -0.5793
H -1.5414 1.2941 1.9985
H -2.4569 0.7983 0.5803
H 0.0045 -0.5756 1.7302
H -1.5618 -1.3186 1.3550
H -1.2088 -0.9021 -1.0384
H 0.9764 -1.9291 -1.6112
H 1.4908 -1.7642 0.0651
H -0.3143 -3.2892 0.7841
H 0.7596 -4.0465 -0.4014
H -1.4752 -4.3223 -0.9440
H 0.3448 0.8154 -1.7677
H 1.3171 0.6012 -0.3029

Rotational constants (GHz): 2.264, 0.444, 0.431